Calculated positions (Å), relaxed positions (Å), forces (eV/Å, ±0.009) and work on the way back, half of force times distance (eV), distorted molecules. Atoms in the order of the SMILES, hydrogens last

# Nc1ccc([C@H]2C(=O)OC[C@H]2c2cccs2)cc1

{"atoms": ["N", "C", "C", "C", "C", "C", "C", "O", "O", "C", "C", "C", "C", "C", "C", "S", "C", "C", "H", "H", "H", "H", "H", "H", "H", "H", "H", "H", "H", "H", "H"],
 "positions": [[3.229, 0.072, 2.759], [1.925, 0.215, 2.147], [1.644, 1.408, 1.588], [0.405, 1.586, 0.982], [-0.543, 0.5, 0.903], [-1.858, 0.646, 0.128], [-2.307, 2.06, 0.037], [-2.845, 2.749, 0.833], [-1.935, 2.574, -1.186], [-1.31, 1.539, -1.948], [-1.73, 0.212, -1.356], [-0.858, -0.957, -1.69], [0.466, -1.022, -1.748], [0.928, -2.32, -1.976], [-0.043, -3.258, -2.151], [-1.619, -2.499, -1.949], [-0.204, -0.684, 1.481], [1.021, -0.852, 2.171], [3.641, 0.926, 3.085], [3.286, -0.65, 3.462], [2.273, 2.279, 1.662], [0.123, 2.533, 0.544], [-2.607, 0.045, 0.662], [-1.603, 1.646, -2.984], [-0.211, 1.654, -1.824], [-2.761, -0.004, -1.693], [1.128, -0.181, -1.547], [1.989, -2.588, -2.104], [0.008, -4.29, -2.319], [-0.867, -1.553, 1.427], [1.312, -1.8, 2.617]],
 "relaxed_positions": [[3.21, 0.049, 2.763], [1.952, 0.221, 2.182], [1.599, 1.435, 1.595], [0.368, 1.584, 0.967], [-0.539, 0.53, 0.901], [-1.845, 0.628, 0.154], [-2.296, 2.076, 0.026], [-2.86, 2.75, 0.835], [-1.947, 2.554, -1.199], [-1.293, 1.533, -1.964], [-1.745, 0.218, -1.337], [-0.88, -0.952, -1.663], [0.485, -1.035, -1.726], [0.949, -2.351, -1.996], [-0.072, -3.249, -2.13], [-1.594, -2.494, -1.933], [-0.181, -0.68, 1.497], [1.043, -0.837, 2.128], [3.634, 0.901, 3.09], [3.245, -0.671, 3.466], [2.286, 2.27, 1.635], [0.118, 2.548, 0.538], [-2.613, 0.062, 0.676], [-1.597, 1.642, -3.001], [-0.214, 1.666, -1.883], [-2.762, 0.018, -1.683], [1.141, -0.194, -1.555], [1.99, -2.618, -2.085], [-0.011, -4.303, -2.341], [-0.867, -1.517, 1.459], [1.298, -1.786, 2.581]],
 "forces": [[-1.054, -0.48, -0.595], [2.443, -1.957, 2.362], [-1.874, 1.915, -1.194], [-1.149, -1.27, -0.306], [0.477, 2.486, -0.655], [0.535, -1.768, 0.906], [0.516, 0.788, -1.096], [-0.544, 0.295, 0.866], [-0.288, -0.581, 0.246], [1.244, 0.203, -0.303], [-0.993, 0.14, 0.194], [-2.582, 0.389, 0.258], [1.726, 0.708, 0.352], [1.572, -1.589, -0.81], [-1.254, 1.724, 0.618], [1.128, -0.05, -0.106], [0.743, -1.819, 1.15], [-0.312, 0.604, -1.045], [-0.104, 0.161, 0.019], [-0.091, 0.096, -0.071], [0.433, -0.145, 0.028], [0.14, 0.125, 0.076], [0.113, 0.25, -0.205], [0.097, 0.119, -0.137], [-0.593, -0.007, -0.351], [0.376, 0.062, 0.036], [-0.213, -0.203, -0.132], [-0.593, 0.257, 0.23], [0.227, -1.076, -0.26], [0.08, 0.401, -0.003], [-0.205, 0.221, -0.071]],
 "work": [[0.014], [0.068], [0.064], [0.025], [0.039], [0.031], [0.015], [0.005], [0.006], [0.012], [0.01], [0.033], [0.016], [0.049], [0.032], [0.013], [0.014], [0.024], [-0.002], [0.001], [0.003], [0.0], [0.0], [0.001], [0.011], [0.001], [0.0], [-0.002], [0.008], [0.007], [0.004]]}

Sum of the work: 0.504 eV. Energy above the relaxed shape: 0.504 eV

# C#CC(=O)/C(C=O)=C\C=C

{"atoms": ["C", "C", "C", "O", "C", "C", "O", "C", "C", "C", "H", "H", "H", "H", "H", "H"],
 "positions": [[2.646, 2.445, -1.318], [1.878, 1.717, -0.662], [1.103, 0.859, 0.186], [1.189, 0.989, 1.404], [0.16, -0.067, -0.504], [0.385, -0.344, -1.935], [-0.228, -1.189, -2.52], [-0.737, -0.689, 0.194], [-1.164, -0.612, 1.557], [-2.332, -1.495, 1.884], [3.263, 3.013, -1.87], [1.243, 0.164, -2.362], [-1.361, -1.415, -0.513], [-0.713, 0.077, 2.17], [-2.662, -1.298, 2.987], [-2.725, -2.099, 1.163]],
 "relaxed_positions": [[2.669, 2.397, -1.325], [1.956, 1.694, -0.652], [1.103, 0.875, 0.205], [1.153, 1.027, 1.41], [0.215, -0.098, -0.471], [0.422, -0.394, -1.915], [-0.254, -1.181, -2.54], [-0.801, -0.745, 0.153], [-1.237, -0.634, 1.523], [-2.277, -1.368, 1.955], [3.303, 3.019, -1.908], [1.246, 0.144, -2.405], [-1.366, -1.423, -0.481], [-0.716, 0.038, 2.185], [-2.626, -1.301, 2.974], [-2.79, -2.051, 1.292]],
 "forces": [[-3.816, -3.603, 3.241], [2.861, 2.426, -2.082], [-0.692, 0.245, 0.563], [-0.02, -0.29, -0.63], [3.173, 2.3, -0.243], [0.416, -0.255, 1.01], [-0.681, -0.579, -0.972], [-4.076, -3.553, -0.841], [-4.901, -4.585, -1.275], [5.217, 6.165, 3.705], [1.665, 1.618, -1.514], [0.154, 0.339, -0.485], [1.129, 1.338, 1.675], [0.665, 1.125, 1.724], [0.065, -1.082, -2.405], [-1.162, -1.609, -1.469]],
 "work": [[0.031], [0.073], [0.007], [-0.007], [0.048], [0.024], [0.016], [0.247], [0.251], [0.666], [0.067], [0.007], [0.019], [-0.01], [0.018], [-0.096]]}

Sum of the work: 1.363 eV. Energy above the relaxed shape: 1.451 eV

# C=C(C)/C=C/C=C/C=C\c1ccccc1

{"atoms": ["C", "C", "C", "C", "C", "C", "C", "C", "C", "C", "C", "C", "C", "C", "C", "H", "H", "H", "H", "H", "H", "H", "H", "H", "H", "H", "H", "H", "H", "H", "H"],
 "positions": [[2.873, -5.07, -0.236], [2.482, -3.833, 0.11], [3.146, -3.086, 1.23], [1.391, -3.193, -0.609], [0.922, -1.952, -0.37], [-0.075, -1.24, -0.952], [-0.636, -0.115, -0.878], [-1.715, 0.468, -1.643], [-2.281, 1.677, -1.449], [-1.987, 2.631, -0.37], [-1.776, 2.228, 0.953], [-1.495, 3.161, 1.943], [-1.425, 4.515, 1.632], [-1.66, 4.932, 0.326], [-1.947, 3.999, -0.662], [2.389, -5.601, -1.044], [3.679, -5.571, 0.28], [3.579, -2.151, 0.873], [2.425, -2.835, 2.01], [3.938, -3.685, 1.674], [0.93, -3.778, -1.399], [1.369, -1.346, 0.411], [-0.63, -1.968, -1.88], [-0.167, 0.485, -0.109], [-2.069, -0.119, -2.483], [-3.017, 2.006, -2.174], [-1.862, 1.181, 1.209], [-1.338, 2.832, 2.961], [-1.201, 5.239, 2.403], [-1.62, 5.984, 0.077], [-2.128, 4.327, -1.677]],
 "relaxed_positions": [[2.873, -5.07, -0.236], [2.482, -3.833, 0.11], [3.146, -3.086, 1.23], [1.391, -3.193, -0.609], [0.922, -1.952, -0.37], [-0.168, -1.361, -1.106], [-0.636, -0.115, -0.878], [-1.715, 0.468, -1.643], [-2.281, 1.677, -1.449], [-1.987, 2.631, -0.37], [-1.776, 2.228, 0.953], [-1.495, 3.161, 1.943], [-1.425, 4.515, 1.632], [-1.66, 4.932, 0.326], [-1.947, 3.999, -0.662], [2.389, -5.601, -1.044], [3.679, -5.571, 0.28], [3.579, -2.151, 0.873], [2.425, -2.835, 2.01], [3.938, -3.685, 1.674], [0.93, -3.778, -1.399], [1.369, -1.346, 0.411], [-0.63, -1.968, -1.88], [-0.167, 0.485, -0.109], [-2.069, -0.119, -2.483], [-3.017, 2.006, -2.174], [-1.862, 1.181, 1.209], [-1.338, 2.832, 2.961], [-1.201, 5.239, 2.403], [-1.62, 5.984, 0.077], [-2.128, 4.327, -1.677]],
 "forces": [[-0.008, -0.027, -0.017], [-0.011, 0.145, 0.078], [0.011, -0.016, -0.002], [-0.298, 0.003, -0.299], [2.703, 0.006, 2.628], [-3.108, -7.472, -7.069], [-1.059, 5.485, 1.987], [-0.036, -0.252, -0.187], [0.116, -0.087, 0.09], [-0.005, 0.042, 0.002], [-0.019, -0.054, -0.005], [0.013, 0.008, 0.042], [0.006, 0.007, 0.023], [0.001, 0.021, -0.043], [0.003, -0.006, 0.021], [-0.01, -0.005, -0.01], [-0.008, 0.015, -0.003], [-0.011, -0.007, 0.005], [0.01, 0.007, -0.013], [-0.005, -0.001, -0.005], [-0.044, 0.022, -0.03], [0.58, -0.313, 0.399], [1.403, 1.782, 2.303], [-0.252, 0.763, 0.155], [0.037, -0.048, -0.004], [0.012, -0.026, -0.01], [0.006, 0.032, -0.004], [-0.009, 0.002, -0.027], [-0.013, -0.007, -0.013], [-0.001, -0.023, 0.009], [-0.002, 0.002, -0.004]],
 "work": [[0.0], [0.0], [0.0], [0.0], [0.0], [1.141], [0.0], [0.0], [0.0], [0.0], [0.0], [0.0], [0.0], [0.0], [0.0], [0.0], [0.0], [0.0], [0.0], [0.0], [0.0], [0.0], [0.0], [0.0], [0.0], [0.0], [0.0], [0.0], [0.0], [0.0], [0.0]]}

Sum of the work: 1.141 eV. Energy above the relaxed shape: 1.285 eV

# O=C(O)[C@H](O)C(=O)CCl

{"atoms": ["O", "C", "O", "C", "O", "C", "O", "C", "Cl", "H", "H", "H", "H", "H"],
 "positions": [[-0.057, -1.209, -1.791], [0.307, -0.062, -1.566], [1.15, 0.599, -2.33], [-0.199, 0.678, -0.32], [0.329, 1.951, -0.223], [0.137, -0.047, 0.988], [0.904, 0.457, 1.747], [-0.536, -1.415, 1.203], [-2.265, -1.197, 1.425], [1.28, 1.457, -1.852], [-1.334, 0.707, -0.386], [0.824, 1.991, 0.538], [-0.432, -2.064, 0.392], [-0.097, -1.863, 2.093]],
 "relaxed_positions": [[-0.044, -1.215, -1.779], [0.296, -0.091, -1.532], [1.152, 0.599, -2.278], [-0.228, 0.683, -0.313], [0.325, 1.969, -0.263], [0.117, -0.075, 0.967], [0.882, 0.438, 1.749], [-0.514, -1.42, 1.218], [-2.263, -1.175, 1.46], [1.244, 1.471, -1.858], [-1.315, 0.729, -0.411], [0.841, 2.001, 0.558], [-0.392, -2.07, 0.358], [-0.1, -1.848, 2.123]],
 "forces": [[0.477, 1.604, 0.148], [-0.83, -2.319, 0.265], [0.172, 1.05, 0.6], [-1.448, -0.008, 0.318], [-1.607, 0.668, -3.476], [-0.989, -1.72, -1.514], [0.572, 0.353, 0.95], [0.717, 1.145, 1.579], [-0.457, 0.167, 0.194], [0.006, -0.452, -0.565], [1.281, -0.012, -0.082], [1.907, 0.14, 2.963], [0.395, -0.7, -1.425], [-0.196, 0.084, 0.044]],
 "work": [[-0.001], [0.043], [0.016], [0.022], [0.079], [0.05], [-0.009], [0.017], [0.005], [-0.002], [0.013], [0.047], [0.034], [0.002]]}

Sum of the work: 0.315 eV. Energy above the relaxed shape: 0.311 eV

# C#CC/C(C)=C/C1CCC1

{"atoms": ["C", "C", "C", "C", "C", "C", "C", "C", "C", "C", "H", "H", "H", "H", "H", "H", "H", "H", "H", "H", "H", "H", "H", "H"],
 "positions": [[2.727, -2.249, 1.372], [2.249, -1.401, 1.561], [1.715, -0.23, 2.063], [0.553, 0.278, 1.55], [0.083, 1.468, 1.981], [0.352, -0.254, 0.26], [-0.841, 0.429, -0.93], [-1.714, -0.716, -1.475], [-1.579, 0.0, -2.791], [-0.292, 0.726, -2.298], [3.451, -3.011, 0.794], [1.215, -0.518, 3.11], [2.554, 0.596, 2.489], [-0.889, 1.906, 1.39], [0.632, 2.21, 2.292], [-0.611, 1.279, 2.85], [0.789, -0.886, -0.103], [-1.309, 1.307, -0.498], [-1.393, -1.646, -1.555], [-2.733, -0.721, -0.753], [-2.418, 0.853, -2.763], [-1.782, -0.661, -3.671], [0.347, -0.082, -2.672], [-0.168, 1.677, -2.592]],
 "relaxed_positions": [[2.844, -2.399, 1.233], [2.282, -1.431, 1.678], [1.606, -0.258, 2.225], [0.527, 0.351, 1.353], [-0.129, 1.536, 1.998], [0.221, -0.145, 0.15], [-0.807, 0.347, -0.803], [-1.818, -0.678, -1.382], [-1.727, 0.059, -2.735], [-0.374, 0.635, -2.264], [3.343, -3.251, 0.844], [1.167, -0.523, 3.191], [2.355, 0.509, 2.442], [-0.871, 2.004, 1.359], [0.617, 2.29, 2.256], [-0.619, 1.242, 2.927], [0.781, -1.011, -0.19], [-1.352, 1.206, -0.414], [-1.36, -1.665, -1.442], [-2.788, -0.763, -0.897], [-2.482, 0.839, -2.81], [-1.74, -0.537, -3.644], [0.451, -0.017, -2.549], [-0.124, 1.662, -2.525]],
 "forces": [[22.786, -37.544, -11.502], [-18.291, 33.334, 8.484], [2.412, 1.313, 8.272], [0.318, -2.762, -9.895], [-10.342, 1.408, 0.745], [-12.045, 16.116, 6.47], [4.024, -2.909, 3.817], [-4.323, 5.152, 3.274], [-4.813, 2.515, -1.024], [-1.215, -5.319, -0.638], [-2.437, 1.847, 2.273], [1.737, 0.016, -0.867], [-2.07, -2.021, -1.574], [2.787, -0.799, 0.483], [3.574, 3.724, 1.205], [0.868, -0.044, 0.28], [8.578, -12.558, -6.73], [-0.49, -0.394, 0.035], [2.14, -4.032, 0.391], [2.09, -0.274, -2.569], [1.375, -1.832, -0.558], [0.906, 0.995, 0.212], [1.448, 1.008, 0.599], [0.985, 3.056, -1.182]],
 "work": [[4.948], [-0.305], [0.52], [0.87], [1.15], [1.311], [0.43], [0.475], [0.402], [0.281], [-0.033], [-0.077], [0.331], [-0.022], [0.1], [0.008], [1.043], [0.032], [0.096], [0.133], [-0.018], [0.084], [0.145], [-0.041]]}

Sum of the work: 11.864 eV. Energy above the relaxed shape: 11.386 eV